**Tautomeric equilibria (computed, isolated molecules, 298.15 K, machine-learned potential, ±2 kJ/mol)**

tautomer A                    tautomer B                    ΔH (A to B) (kJ/mol)  ΔG (A to B) (kJ/mol)
C#CCC(CC(C)=O)OC(C)=O         C#CCC(CC(=C)O)OC(=C)O         168.1                 172.0
C#CCC(CC(C)=O)OC(C)=O         C#CCC(C=C(C)O)OC(=C)O         153.0                 157.7
C#CCC(CC(C)=O)OC(C)=O         C#CCC(CC(=C)O)OC(C)=O         49.5                  51.6
C#CCC(CC(C)=O)OC(C)=O         C#CCC(C=C(C)O)OC(C)=O         25.6                  30.0
CC(=O)c1nc(S)c[nH]1           C=C(O)C1=NC(=S)CN1            88.8                  96.0
CC(=O)c1nc(S)c[nH]1           CC(=O)C1=NC(=S)CN1            56.8                  59.2
CC(=O)c1nc(S)c[nH]1           C=C(O)C1=NCC(=S)N1            61.8                  69.8
CC(=O)c1nc(S)c[nH]1           CC(=O)C1N=CC(=S)N1            56.3                  60.5
CC(=O)c1cccc(OCS(C)(=O)=O)c1  C=C(O)c1cccc(OCS(C)(=O)=O)c1  50.6                  52.0